Isomers, calculated (isolated molecules, 298.15 K)

**C7H3F3OS (±2 kJ/mol)**

isomer	enthalpy above the lowest of these (kJ/mol)
C#Cc1ccc(OC(F)(F)F)s1	0
FC(F)(F)OC#Cc1cccs1	27

**C10H20N2O3S (±1.1 kJ/mol)**

isomer	enthalpy above the lowest of these (kJ/mol)
CC(=O)[C@]1(S(N)(=O)=O)CCC[C@@H](N(C)C)C1	0
CC(=O)[C@]1(S(N)(=O)=O)CCC[C@H](N(C)C)C1	7

**C4H12N2Si (±0.7 kJ/mol)**

isomer	enthalpy above the lowest of these (kJ/mol)
CN(C)[C@H]1C[N@]1[SiH3]	0
CN(C)[C@H]1C[N@@]1[SiH3]	1

**C9H6N4OS (±3 kJ/mol)**

isomer	enthalpy above the lowest of these (kJ/mol)
c1nc(Cc2cc3ncsc3cn2)no1	0
OC#Cc1ncc(Cc2cnsc2)nn1	263

**C13H20N4O6S (±1.4 kJ/mol)**

isomer	enthalpy above the lowest of these (kJ/mol)
C#CCC(=O)[C@]1(C[C@H](NN)OC)CO[C@H](N(O)C=O)[C@H]1SC(N)=O	0
C#CCC(=O)[C@]1(C[C@H](NN)OC)CO[C@H](N(O)C=O)[C@@H]1SC(N)=O	8
C#CCC(=O)[C@]1(C[C@H](NN)OC)CO[C@@H](N(O)C=O)[C@@H]1SC(N)=O	12
C#CCC(=O)[C@]1(C[C@H](NN)OC)CO[C@@H](N(O)C=O)[C@H]1SC(N)=O	14

**C5H9N3O2 (±1.9 kJ/mol)**

isomer	enthalpy above the lowest of these (kJ/mol)
NC(=O)N1C[C@H](N)CC1=O	0
CN(C)[C@H]1NC(=O)NC1=O	60
NC[C@H]1NC(=O)[C@H]1C(N)=O	98
CC(=O)N[C@H]1C(=O)N[C@@H]1N	108
NC(=O)[C@H]1CC(=O)N(N)C1	119
N#CC[C@H](NCN)C(=O)O	127
N#CCN[C@H](CN)C(=O)O	147
COCNC(=O)NCC#N	158
OCCc1nnc(CO)[nH]1	189
CO[C@H](C)n1cnnc1O	225
NNc1ocnc1CCO	289
CN(CCO)c1conn1	380